Calculated vibrations (isolated molecules, harmonic)

**O=CC1(C=O)C[C@@H]2SCCCC[C@H]2O[C@@H]1/C=N/c1nnno1, C13H16N4O4S**

Vibrational wavenumbers, cm⁻¹: 24, 33, 44, 56, 75, 92, 101, 117, 130, 152, 165, 185, 198, 216, 236, 270, 297, 302, 320, 335, 351, 370, 386, 397, 453, 490, 504, 516, 545, 593, 681, 682, 695, 701, 725, 751, 752, 791, 810, 835, 860, 871, 900, 918, 938, 957, 982, 990, 997, 1001, 1040, 1050, 1054, 1087, 1092, 1096, 1114, 1117, 1133, 1154, 1163, 1195, 1215, 1229, 1235, 1258, 1281, 1293, 1305, 1327, 1334, 1346, 1352, 1360, 1376, 1388, 1393, 1401, 1402, 1410, 1411, 1416, 1426, 1468, 1490, 1495, 1502, 1503, 1559, 1708, 1756, 1788, 2943, 2957, 2965, 3015, 3028, 3039, 3043, 3047, 3053, 3054, 3078, 3085, 3090, 3094, 3105, 3110
Zero-point energy: 184.7 kcal/mol
Entropy at 298.15 K (vibrations below 60 cm^-1 counted as 60): 613.3 J/(mol K)
Rotational constants (GHz): 0.349, 0.181, 0.144

**O=CC1(C=O)C[C@@H]2SCCCC[C@H]2O[C@H]1/C=N/c1nnno1, C13H16N4O4S**

Vibrational wavenumbers, cm⁻¹: 24, 31, 47, 54, 64, 86, 98, 127, 158, 160, 175, 182, 206, 216, 223, 248, 277, 300, 312, 329, 362, 377, 405, 412, 442, 477, 482, 530, 576, 622, 652, 678, 685, 692, 733, 756, 794, 804, 816, 831, 855, 884, 887, 924, 937, 952, 975, 983, 994, 1008, 1045, 1053, 1068, 1085, 1095, 1113, 1117, 1133, 1144, 1155, 1160, 1180, 1190, 1233, 1242, 1269, 1280, 1292, 1316, 1324, 1340, 1345, 1358, 1374, 1378, 1390, 1395, 1405, 1407, 1411, 1413, 1422, 1427, 1466, 1476, 1490, 1495, 1501, 1559, 1705, 1760, 1776, 2967, 2975, 2984, 3003, 3024, 3033, 3038, 3040, 3051, 3052, 3072, 3082, 3098, 3103, 3109, 3110
Zero-point energy: 184.9 kcal/mol
Entropy at 298.15 K (vibrations below 60 cm^-1 counted as 60): 613.1 J/(mol K)
Rotational constants (GHz): 0.561, 0.135, 0.122

**N#C[C@@H]1C[N@@]1C1CCC1, C7H10N2**

Vibrational wavenumbers, cm⁻¹: 60, 108, 120, 175, 248, 308, 382, 451, 530, 542, 636, 762, 786, 812, 892, 913, 931, 936, 961, 1002, 1022, 1084, 1099, 1121, 1129, 1149, 1202, 1207, 1253, 1256, 1264, 1274, 1280, 1300, 1394, 1414, 1481, 1492, 1507, 1519, 2298, 2965, 3071, 3074, 3078, 3121, 3127, 3134, 3145, 3156, 3229
Zero-point energy: 100.6 kcal/mol
Entropy at 298.15 K (vibrations below 60 cm^-1 counted as 60): 381.9 J/(mol K)
Rotational constants (GHz): 4.252, 0.884, 0.784